Bonds broken and formed (calculated, isolated molecules, 298.15 K, bond dissociation enthalpies in kJ/mol, machine-learned potential, ±2 kJ/mol)

CN(C)CC#CCBr + C → CBr + CC#CCN(C)C; broken Br-C in CN(C)CC#CCBr 239.0, C-H in C 438.0; formed Br-C in CBr 293.5, C-H in CC#CCN(C)C 380.3; ΔH 677.0 - 673.8 = 3.2 kJ/mol

CCc1ccnc(N)n1 + F → Nc1nccc(F)n1 + CC; broken C-C in CCc1ccnc(N)n1 413.7, F-H in F 570.3; formed C-F in Nc1nccc(F)n1 529.7, C-H in CC 422.8; ΔH 984.0 - 952.5 = 31.5 kJ/mol